## Bond strengths, calculated (gas phase, 298.15 K, ±0.5 kcal/mol)

### CC(=O)OC1C=CC(OC(F)(F)F)C=C1

| bond | radicals formed | bond dissociation enthalpy (kcal/mol) |
| --- | --- | --- |
| C-F | CC(=O)OC1C=CC(O[C](F)F)C=C1 + [F] | 128.1 |
| C-H | CC(=O)OC1C=[C]C(OC(F)(F)F)C=C1 + [H] | 112.1 |
| C-H | CC(=O)OC1[C]=CC(OC(F)(F)F)C=C1 + [H] | 111.9 |
| C-O | CC(=O)OC1C=CC([O])C=C1 + F[C](F)F | 104.6 |
| C-O | C[C]=O + [O]C1C=CC(OC(F)(F)F)C=C1 | 100.5 |
| C-H | [CH2]C(=O)OC1C=CC(OC(F)(F)F)C=C1 + [H] | 98.6 |
| C-C | [CH3] + O=[C]OC1C=CC(OC(F)(F)F)C=C1 | 94.3 |
| C-H | CC(=O)O[C]1C=CC(OC(F)(F)F)C=C1 + [H] | 76.8 |
| C-H | CC(=O)OC1C=C[C](OC(F)(F)F)C=C1 + [H] | 76.1 |
| C-O | CC(=O)OC1C=C[CH]C=C1 + [O]C(F)(F)F | 73.6 |
| C-O | CC([O])=O + FC(F)(F)OC1C=C[CH]C=C1 | 64.2 |

### CC(=O)OC1C=CCC=C1

| bond | radicals formed | bond dissociation enthalpy (kcal/mol) |
| --- | --- | --- |
| C-H | CC(=O)OC1[C]=CCC=C1 + [H] | 111.4 |
| C-H | CC(=O)OC1C=[C]CC=C1 + [H] | 110.2 |
| C-O | C[C]=O + [O]C1C=CCC=C1 | 100.4 |
| C-H | [CH2]C(=O)OC1C=CCC=C1 + [H] | 98.5 |
| C-C | [CH3] + O=[C]OC1C=CCC=C1 | 93.2 |
| C-H | CC(=O)O[C]1C=CCC=C1 + [H] | 77.9 |
| C-H | CC(=O)OC1C=C[CH]C=C1 + [H] | 76.4 |
| C-O | CC([O])=O + [CH]1C=CCC=C1 | 65.2 |

### CC(C)(C)C1C=CC(F)C=C1

| bond | radicals formed | bond dissociation enthalpy (kcal/mol) |
| --- | --- | --- |
| C-H | CC(C)(C)C1C=[C]C(F)C=C1 + [H] | 111.5 |
| C-H | CC(C)(C)C1[C]=CC(F)C=C1 + [H] | 109.1 |
| C-H | [CH2]C(C)(C)C1C=CC(F)C=C1 + [H] | 101.9 |
| C-F | CC(C)(C)C1C=C[CH]C=C1 + [F] | 89.4 |
| C-C | [CH3] + C[C](C)C1C=CC(F)C=C1 | 86.7 |
| C-H | CC(C)(C)[C]1C=CC(F)C=C1 + [H] | 76.4 |
| C-H | CC(C)(C)C1C=C[C](F)C=C1 + [H] | 75.9 |
| C-C | C[C](C)C + FC1C=C[CH]C=C1 | 61.9 |

### CC(C)C1C=CC(C(F)(F)F)C=C1

| bond | radicals formed | bond dissociation enthalpy (kcal/mol) |
| --- | --- | --- |
| C-F | CC(C)C1C=CC([C](F)F)C=C1 + [F] | 127.9 |
| C-H | CC(C)C1C=[C]C(C(F)(F)F)C=C1 + [H] | 110.9 |
| C-H | CC(C)C1[C]=CC(C(F)(F)F)C=C1 + [H] | 109.5 |
| C-H | [CH2]C(C)C1C=CC(C(F)(F)F)C=C1 + [H] | 101.3 |
| C-H | C[C](C)C1C=CC(C(F)(F)F)C=C1 + [H] | 96.8 |
| C-C | [CH3] + C[CH]C1C=CC(C(F)(F)F)C=C1 | 88.6 |
| C-H | CC(C)C1C=C[C](C(F)(F)F)C=C1 + [H] | 76.8 |
| C-C | CC(C)C1C=C[CH]C=C1 + F[C](F)F | 75.9 |
| C-H | CC(C)[C]1C=CC(C(F)(F)F)C=C1 + [H] | 75.7 |
| C-C | C[CH]C + FC(F)(F)C1C=C[CH]C=C1 | 63.9 |

### CC(C)C1C=CC(C(N)=O)C=C1

| bond | radicals formed | bond dissociation enthalpy (kcal/mol) |
| --- | --- | --- |
| N-H | CC(C)C1C=CC(C([NH])=O)C=C1 + [H] | 113.1 |
| C-H | CC(C)C1C=[C]C(C(N)=O)C=C1 + [H] | 109.6 |
| C-H | CC(C)C1[C]=CC(C(N)=O)C=C1 + [H] | 109.0 |
| C-H | [CH2]C(C)C1C=CC(C(N)=O)C=C1 + [H] | 101.3 |
| C-N | CC(C)C1C=CC([C]=O)C=C1 + [NH2] | 99.6 |
| C-H | C[C](C)C1C=CC(C(N)=O)C=C1 + [H] | 96.8 |
| C-C | [CH3] + C[CH]C1C=CC(C(N)=O)C=C1 | 88.8 |
| C-H | CC(C)[C]1C=CC(C(N)=O)C=C1 + [H] | 75.3 |
| C-H | CC(C)C1C=C[C](C(N)=O)C=C1 + [H] | 72.5 |
| C-C | C[CH]C + NC(=O)C1C=C[CH]C=C1 | 63.4 |
| C-C | CC(C)C1C=C[CH]C=C1 + N[C]=O | 63.0 |

### CC(C)C1C=CC(Cl)C=C1

| bond | radicals formed | bond dissociation enthalpy (kcal/mol) |
| --- | --- | --- |
| C-H | CC(C)C1C=[C]C(Cl)C=C1 + [H] | 111.4 |
| C-H | CC(C)C1[C]=CC(Cl)C=C1 + [H] | 109.7 |
| C-H | [CH2]C(C)C1C=CC(Cl)C=C1 + [H] | 101.4 |
| C-H | C[C](C)C1C=CC(Cl)C=C1 + [H] | 96.9 |
| C-C | [CH3] + C[CH]C1C=CC(Cl)C=C1 | 88.6 |
| C-H | CC(C)C1C=C[C](Cl)C=C1 + [H] | 75.5 |
| C-H | CC(C)[C]1C=CC(Cl)C=C1 + [H] | 73.8 |
| C-C | C[CH]C + ClC1C=C[CH]C=C1 | 62.3 |
| C-Cl | CC(C)C1C=C[CH]C=C1 + [Cl] | 61.0 |